Isomers, computed (isolated molecules, 298.15 K, from a machine-learned potential, ±0.3 kcal/mol):

C9H12O4

isomer: enthalpy above the lowest of these (kcal/mol)
- CC(=O)C/C=C\C(=O)OCC(C)=O: 0.0
- CC(=O)C/C=C/C(=O)OCC(C)=O: 0.1

C14H19N3O2

- CCc1cc(NC(C)=O)c(C)c(/C(=C/N)C(N)=O)c1: 0.0
- CCc1cc(NC(C)=O)c(C)c(/C(=C\N)C(N)=O)c1: 2.2

C14H24F2N2SSi

- C[Si](C)(CC(F)F)[C@@]1(C#N)CC[C@@H]2CCC[C@@H]2NCS1: 0.0
- C[Si](C)(CC(F)F)[C@@]1(C#N)CC[C@@H]2CCC[C@H]2NCS1: 0.4
- C[Si](C)(CC(F)F)[C@@]1(C#N)CC[C@H]2CCC[C@@H]2NCS1: 0.7
- C[Si](C)(CC(F)F)[C@@]1(C#N)CC[C@H]2CCC[C@H]2NCS1: 2.1